# Computed conformers (gas phase, atoms numbered as in the SMILES, hydrogens last, ±0.1 kcal/mol)

## O/N=C/[C@H](c1cnoc1)c1nccs1

| conformer | shape | energy above the lowest (kcal/mol) |
| --- | --- | --- |
| 1 | H15-O1-N2-C3 -180°; N2-C3-C4-C5 -114°; C3-C4-C5-C6 78°; C3-C4-C10-N11 65° | 0.00 |
| 2 | H15-O1-N2-C3 179°; N2-C3-C4-C5 -115°; C3-C4-C5-C6 -165°; C3-C4-C10-N11 -113° | 1.28 |
| 3 | H15-O1-N2-C3 178°; N2-C3-C4-C5 -112°; C3-C4-C5-C6 48°; C3-C4-C10-N11 -119° | 1.45 |
| 4 | H15-O1-N2-C3 -179°; N2-C3-C4-C5 -6°; C3-C4-C5-C6 -64°; C3-C4-C10-N11 44° | 1.66 |

## O/N=C\[C@H](c1cnoc1)c1nccs1

| conformer | shape | energy above the lowest (kcal/mol) |
| --- | --- | --- |
| 1 | H15-O1-N2-C3 -178°; N2-C3-C4-C5 -89°; C3-C4-C5-C6 81°; C3-C4-C10-N11 57° | 0.00 |
| 2 | H15-O1-N2-C3 -178°; N2-C3-C4-C5 -84°; C3-C4-C5-C6 -81°; C3-C4-C10-N11 49° | 0.28 |
| 3 | H15-O1-N2-C3 -179°; N2-C3-C4-C5 -78°; C3-C4-C5-C6 -70°; C3-C4-C10-N11 -24° | 0.98 |
| 4 | H15-O1-N2-C3 -177°; N2-C3-C4-C5 -80°; C3-C4-C5-C6 -177°; C3-C4-C10-N11 -86° | 1.22 |

## O=S(=O)(NCO)c1cccc(Cl)c1

| conformer | shape | energy above the lowest (kcal/mol) |
| --- | --- | --- |
| 1 | O1-S2-N4-C5 23°; S2-N4-C5-O6 -73°; N4-C5-O6-H17 64°; O1-S2-C7-C8 172°; hydrogen bond O6-H···O1 2.18 Å | 0.00 |
| 2 | O1-S2-N4-C5 154°; S2-N4-C5-O6 -73°; N4-C5-O6-H17 64°; O1-S2-C7-C8 -143°; hydrogen bond O6-H···O3 2.19 Å | 0.01 |
| 3 | O1-S2-N4-C5 156°; S2-N4-C5-O6 -73°; N4-C5-O6-H17 64°; O1-S2-C7-C8 -136°; hydrogen bond O6-H···O3 2.18 Å | 0.02 |
| 4 | O1-S2-N4-C5 -7°; S2-N4-C5-O6 72°; N4-C5-O6-H17 -77°; O1-S2-C7-C8 -63°; hydrogen bond O6-H···O1 2.26 Å | 3.05 |
| 5 | O1-S2-N4-C5 -31°; S2-N4-C5-O6 -158°; N4-C5-O6-H17 59°; O1-S2-C7-C8 8° | 4.09 |

## O=CC[C@H](CCF)c1ccc(Cl)cc1

| conformer | shape | energy above the lowest (kcal/mol) |
| --- | --- | --- |
| 1 | O1-C2-C3-C4 10°; C2-C3-C4-C5 -167°; C3-C4-C5-C6 176°; C4-C5-C6-F7 -61°; C3-C4-C8-C9 -115° | 0.00 |
| 2 | O1-C2-C3-C4 -5°; C2-C3-C4-C5 -70°; C3-C4-C5-C6 178°; C4-C5-C6-F7 -59°; C3-C4-C8-C9 -123° | 0.25 |
| 3 | O1-C2-C3-C4 -134°; C2-C3-C4-C5 -178°; C3-C4-C5-C6 176°; C4-C5-C6-F7 -60°; C3-C4-C8-C9 -128° | 0.45 |
| 4 | O1-C2-C3-C4 -15°; C2-C3-C4-C5 -83°; C3-C4-C5-C6 56°; C4-C5-C6-F7 -72°; C3-C4-C8-C9 -123° | 0.53 |
| 5 | O1-C2-C3-C4 12°; C2-C3-C4-C5 -164°; C3-C4-C5-C6 74°; C4-C5-C6-F7 -70°; C3-C4-C8-C9 -107° | 1.00 |

## N#CCCOC(=S)CC1CC1

| conformer | shape | energy above the lowest (kcal/mol) |
| --- | --- | --- |
| 1 | C2-C3-C4-O5 -59°; C3-C4-O5-C6 -81°; C4-O5-C6-S7 -4°; O5-C6-C8-C9 -88°; C6-C8-C9-C10 151° | 0.00 |
| 2 | C2-C3-C4-O5 62°; C3-C4-O5-C6 -176°; C4-O5-C6-S7 -3°; O5-C6-C8-C9 -70°; C6-C8-C9-C10 -149° | 0.34 |
| 3 | C2-C3-C4-O5 61°; C3-C4-O5-C6 -177°; C4-O5-C6-S7 -4°; O5-C6-C8-C9 -88°; C6-C8-C9-C10 81° | 0.38 |
| 4 | C2-C3-C4-O5 -63°; C3-C4-O5-C6 179°; C4-O5-C6-S7 1°; O5-C6-C8-C9 -72°; C6-C8-C9-C10 -149° | 0.73 |
| 5 | C2-C3-C4-O5 -179°; C3-C4-O5-C6 -179°; C4-O5-C6-S7 0°; O5-C6-C8-C9 -72°; C6-C8-C9-C10 -149° | 0.93 |

## CS[C@H]1CCC=C[C@H]1[C@H]1CO1

| conformer | shape | energy above the lowest (kcal/mol) |
| --- | --- | --- |
| 1 | C1-S2-C3-C4 74°; C7-C8-C9-C10 -139° | 0.00 |
| 2 | C1-S2-C3-C4 71°; C7-C8-C9-C10 -147° | 0.82 |
| 3 | C1-S2-C3-C4 -82°; C7-C8-C9-C10 -143° | 2.90 |